## Computed heats of reaction (isolated molecules, 298.15 K, machine-learned potential, ±0.6 kcal/mol)

reaction	type	heat of reaction (kcal/mol)
CCc1ccccc1 + C[SiH2]F = F[SiH2]CCc1ccccc1 + C	reverse of the exchange of groups with methane	0.2
F[SiH2]CC(Cl)c1ccccc1 + Cl = F[SiH2]CCc1ccccc1 + ClCl	reverse of the chlorination of a saturated carbon	30.2
F[SiH2]CCc1cccc(Cl)c1 + Cl = F[SiH2]CCc1ccccc1 + ClCl	reverse of the chlorination of the aromatic ring	29.6
F[SiH2]CCc1ccc(Cl)cc1 + Cl = F[SiH2]CCc1ccccc1 + ClCl	reverse of the chlorination of the aromatic ring	29.4
F[SiH2]Cc1ccc(F)cc1Cl + Cl = F[SiH2]Cc1ccc(F)cc1 + ClCl	reverse of the chlorination of the aromatic ring	28.9
F[SiH2]C(Cl)c1ccc(F)cc1 + Cl = F[SiH2]Cc1ccc(F)cc1 + ClCl	reverse of the chlorination of a saturated carbon	26.0
C[SiH2]F + Cc1ccc(F)cc1 = F[SiH2]Cc1ccc(F)cc1 + C	reverse of the exchange of groups with methane	-1.0
O=[N+]([O-])c1cc(F)ccc1C[SiH2]F + O = F[SiH2]Cc1ccc(F)cc1 + O[N+](=O)[O-]	reverse of the nitration of the aromatic ring with nitric acid	28.4
CC#N + C[SiH2]C(=O)O = N#CC[SiH2]C(=O)O + C	reverse of the exchange of groups with methane	0.5
C#N + CC[SiH2]C(=O)O = N#CC[SiH2]C(=O)O + C	reverse of the exchange of groups with methane	-10.3
COC(=O)[SiH2]CC#N + O = N#CC[SiH2]C(=O)O + CO	reverse of the esterification with methanol	5.5
CNC(=O)[SiH2]CC#N + O = N#CC[SiH2]C(=O)O + CN	reverse of the condensation of the acid with methylamine	8.0
N#CC(Cl)[SiH2]CF + Cl = N#CC[SiH2]CF + ClCl	reverse of the chlorination of a saturated carbon	20.5
NC(=O)C[SiH2]CF = N#CC[SiH2]CF + O	reverse of the addition of water to the C≡N bond	18.4
CC#N + C[SiH2]CF = N#CC[SiH2]CF + C	reverse of the exchange of groups with methane	-0.7
C#N + CC[SiH2]CF = N#CC[SiH2]CF + C	reverse of the exchange of groups with methane	-11.8